## Calculated effects of one substituent (gas phase, 298.15 K, machine-learned potential, ±2 kJ/mol)

### Bond dissociation enthalpy

substituent: molecule; product; bond dissociation enthalpy (kJ/mol)
- acetoxy: CC(=O)OCS(=O)(=O)NCS(C)(=O)=O; CC(=O)OC[S](=O)=O + CS(=O)(=O)C[NH]; 312
- chloro: CS(=O)(=O)CNS(=O)(=O)CCl; CS(=O)(=O)C[NH] + O=[S](=O)CCl; 322
- ethyl: CCCS(=O)(=O)NCS(C)(=O)=O; CCC[S](=O)=O + CS(=O)(=O)C[NH]; 315
- vinyl: C=CCS(=O)(=O)NCS(C)(=O)=O; C=CC[S](=O)=O + CS(=O)(=O)C[NH]; 317
- ethynyl: C#CCS(=O)(=O)NCS(C)(=O)=O; C#CC[S](=O)=O + CS(=O)(=O)C[NH]; 319
- fluoro: CS(=O)(=O)CNS(=O)(=O)CF; CS(=O)(=O)C[NH] + O=[S](=O)CF; 319
- tert-butyl: CC(C)(C)CS(=O)(=O)NCS(C)(=O)=O; CC(C)(C)C[S](=O)=O + CS(=O)(=O)C[NH]; 310
- hydroxy: CS(=O)(=O)CNS(=O)(=O)CO; CS(=O)(=O)C[NH] + O=[S](=O)CO; 312
- bromo: CS(=O)(=O)CNS(=O)(=O)CBr; CS(=O)(=O)C[NH] + O=[S](=O)CBr; 323
- carbamoyl: CS(=O)(=O)CNS(=O)(=O)CC(N)=O; CS(=O)(=O)C[NH] + NC(=O)C[S](=O)=O; 318
- amino: CS(=O)(=O)CNS(=O)(=O)CN; CS(=O)(=O)C[NH] + NC[S](=O)=O; 306
- carboxy: CS(=O)(=O)CNS(=O)(=O)CC(=O)O; CS(=O)(=O)C[NH] + O=C(O)C[S](=O)=O; 322
- formyl: CS(=O)(=O)CNS(=O)(=O)CC=O; CS(=O)(=O)C[NH] + O=CC[S](=O)=O; 324
- acetamido: CC(=O)NCS(=O)(=O)NCS(C)(=O)=O; CC(=O)NC[S](=O)=O + CS(=O)(=O)C[NH]; 316
- dimethylamino: CN(C)CS(=O)(=O)NCS(C)(=O)=O; CN(C)C[S](=O)=O + CS(=O)(=O)C[NH]; 280
- phenyl: CS(=O)(=O)CNS(=O)(=O)Cc1ccccc1; CS(=O)(=O)C[NH] + O=[S](=O)Cc1ccccc1; 321
- cyano: CS(=O)(=O)CNS(=O)(=O)CC#N; CS(=O)(=O)C[NH] + N#CC[S](=O)=O; 327
- methoxycarbonyl: COC(=O)CS(=O)(=O)NCS(C)(=O)=O; COC(=O)C[S](=O)=O + CS(=O)(=O)C[NH]; 326
- methylsulfonyl: CS(=O)(=O)CNS(=O)(=O)CS(C)(=O)=O; CS(=O)(=O)C[NH] + CS(=O)(=O)C[S](=O)=O; 326
- methoxy: COCS(=O)(=O)NCS(C)(=O)=O; COC[S](=O)=O + CS(=O)(=O)C[NH]; 307

### Deprotonation enthalpy

substituent: molecule; product; deprotonation enthalpy (kJ/mol)
- amino: C=CCC(=O)CN; C=C[CH-]C(=O)CN; 1460
- hydroxymethyl: C=CCC(=O)CCO; C=C[CH-]C(=O)CCO; 1469
- dimethylamino: C=CCC(=O)CN(C)C; C=C[CH-]C(=O)CN(C)C; 1466
- tert-butyl: C=CCC(=O)CC(C)(C)C; C=C[CH-]C(=O)CC(C)(C)C; 1465
- benzyl: C=CCC(=O)CCc1ccccc1; C=C[CH-]C(=O)CCc1ccccc1; 1458
- methylthio: C=CCC(=O)CSC; C=C[CH-]C(=O)CSC; 1456
- H: C=CCC(C)=O; C=C[CH-]C(C)=O; 1476
- formyl: C=CCC(=O)CC=O; C=C[CH-]C(=O)CC=O; 1430
- acetoxy: C=CCC(=O)COC(C)=O; C=C[CH-]C(=O)COC(C)=O; 1450
- acetyl: C=CCC(=O)CC(C)=O; C=C[CH-]C(=O)CC(C)=O; 1437
- nitro: C=CCC(=O)C[N+](=O)[O-]; C=C[CH-]C(=O)C[N+](=O)[O-]; 1411
- methylsulfonyl: C=CCC(=O)CS(C)(=O)=O; C=C[CH-]C(=O)CS(C)(=O)=O; 1412
- phenyl: C=CCC(=O)Cc1ccccc1; C=C[CH-]C(=O)Cc1ccccc1; 1457
- isopropyl: C=CCC(=O)CC(C)C; C=C[CH-]C(=O)CC(C)C; 1473
- fluoro: C=CCC(=O)CF; C=C[CH-]C(=O)CF; 1448
- dimethylphosphino: C=CCC(=O)CP(C)C; C=C[CH-]C(=O)CP(C)C; 1456
- cyclopropyl: C=CCC(=O)CC1CC1; C=C[CH-]C(=O)CC1CC1; 1469
- ethyl: C=CCC(=O)CCC; C=C[CH-]C(=O)CCC; 1471
- carbamoyl: C=CCC(=O)CC(N)=O; C=C[CH-]C(=O)CC(N)=O; 1415
- aminomethyl: C=CCC(=O)CCN; C=C[CH-]C(=O)CCN; 1460

- chloro: O=C(Cl)Cc1ccc(F)cc1; O=C(Cl)[CH-]c1ccc(F)cc1; 1396
- hydroxy: O=C(O)Cc1ccc(F)cc1; O=C(O)[CH-]c1ccc(F)cc1; 1456
- carboxy: O=C(O)C(=O)Cc1ccc(F)cc1; O=C(O)C(=O)[CH-]c1ccc(F)cc1; 1358
- H: O=CCc1ccc(F)cc1; O=C[CH-]c1ccc(F)cc1; 1442
- methoxy: COC(=O)Cc1ccc(F)cc1; COC(=O)[CH-]c1ccc(F)cc1; 1468
- bromo: O=C(Br)Cc1ccc(F)cc1; O=C(Br)[CH-]c1ccc(F)cc1; 1382
- methoxycarbonyl: COC(=O)C(=O)Cc1ccc(F)cc1; COC(=O)C(=O)[CH-]c1ccc(F)cc1; 1411
- 4-methylphenyl: Cc1ccc(C(=O)Cc2ccc(F)cc2)cc1; Cc1ccc(C(=O)[CH-]c2ccc(F)cc2)cc1; 1439
- dihydroxyboryl: O=C(Cc1ccc(F)cc1)B(O)O; O=C([CH-]c1ccc(F)cc1)B(O)O; 1410
- acetyl: CC(=O)C(=O)Cc1ccc(F)cc1; CC(=O)C(=O)[CH-]c1ccc(F)cc1; 1408